Computed bond lengths and angles of C=CCCCC#N (gas phase, atoms numbered as in the SMILES, hydrogens last)

{"bond": "C1=C2", "length_angstrom": 1.332}
{"bond": "C2-C3", "length_angstrom": 1.497}
{"bond": "C3-C4", "length_angstrom": 1.529}
{"bond": "C4-C5", "length_angstrom": 1.531}
{"bond": "C5-C6", "length_angstrom": 1.463}
{"bond": "C6#N7", "length_angstrom": 1.156}

{"angle": "C1-C2-C3", "value_degrees": 124.4}
{"angle": "C2-C3-C4", "value_degrees": 112.4}
{"angle": "C3-C4-C5", "value_degrees": 112.8}
{"angle": "C4-C5-C6", "value_degrees": 111.6}
{"angle": "C5-C6-N7", "value_degrees": 178.3}